**Deprotonation enthalpies, calculated (isolated molecules, 298.15 K, machine-learned potential, ±0.6 kcal/mol)**

COC(=O)CC=C[N+](=O)[O-]

{"ion_formed": "COC(=O)[CH-]C=C[N+](=O)[O-]", "atom": "C", "deprotonation_enthalpy_kcal_per_mol": 327.9}

COC(=O)CC=Cc1ccc(Cl)cc1

{"ion_formed": "COC(=O)[CH-]C=Cc1ccc(Cl)cc1", "atom": "C", "deprotonation_enthalpy_kcal_per_mol": 343.1}

COC(=O)CC=Cc1ccc(F)cc1

{"ion_formed": "COC(=O)[CH-]C=Cc1ccc(F)cc1", "atom": "C", "deprotonation_enthalpy_kcal_per_mol": 345.0}

COC(=O)CC=Cc1ccccc1

{"ion_formed": "COC(=O)[CH-]C=Cc1ccccc1", "atom": "C", "deprotonation_enthalpy_kcal_per_mol": 346.2}

COC=CCC(=O)OC

{"ion_formed": "COC=C[CH-]C(=O)OC", "atom": "C", "deprotonation_enthalpy_kcal_per_mol": 359.1}